Computed deprotonation enthalpies (gas phase, 298.15 K, ±0.5 kcal/mol):

**NC(=O)C(S)c1ccccc1**

ion formed: atom; deprotonation enthalpy (kcal/mol)
- NC(=O)C([S-])c1ccccc1: S; 336.7
- NC(=O)[C-](S)c1ccccc1: C; 347.5
- [NH-]C(=O)C(S)c1ccccc1: N; 348.6

**NC(=O)C(c1ccccc1)c1ccco1**

- NC(=O)[C-](c1ccccc1)c1ccco1: C; 349.1
- [NH-]C(=O)C(c1ccccc1)c1ccco1: N; 351.7

**NC(=O)Cc1ccccc1**

- NC(=O)[CH-]c1ccccc1: C; 357.2
- [NH-]C(=O)Cc1ccccc1: N; 357.6

**NC(CF)c1ccccc1**

- [NH-]C(CF)c1ccccc1: N; 382.7

**NC(O)c1ccccc1**

- NC([O-])c1ccccc1: O; 363.7
- [NH-]C(O)c1ccccc1: N; 376.6

**NC(c1ccccc1)C1CC1**

- [NH-]C(c1ccccc1)C1CC1: N; 386.6

**NC(c1ccccc1)[N+](=O)[O-]**

- N[C-](c1ccccc1)[N+](=O)[O-]: C; 342.8

**NCC(C=O)c1ccccc1**

- NC[C-](C=O)c1ccccc1: C; 346.9